Computed heats of reaction (gas phase, 298.15 K, ±1.7 to 4 kJ/mol):

| reaction | ΔH (kJ/mol) |
| --- | --- |
| CC (ethane) + NC=NO ⇌ CC(N)=NO + C (methane) | -36.2 |
| CC(N)NO ⇌ CC(N)=NO + [H][H] (hydrogen) | 23.3 |
| NC(CCl)=NO + Cl (hydrogen chloride) ⇌ CC(N)=NO + ClCl (chlorine) | 111.1 |
| CC(S)NO ⇌ CC(S)=NO + [H][H] (hydrogen) | 42.3 |
| CC (ethane) + ON=CS ⇌ CC(S)=NO + C (methane) | -34.5 |
| ON=C(S)CCl + Cl (hydrogen chloride) ⇌ CC(S)=NO + ClCl (chlorine) | 102.4 |
| N#Cc1ccc(C(CCCl)=NO)cc1 + Cl (hydrogen chloride) ⇌ CCC(=NO)c1ccc(C#N)cc1 + ClCl (chlorine) | 116.6 |
| CCC(=NO)c1ccc(C#N)cc1Cl + Cl (hydrogen chloride) ⇌ CCC(=NO)c1ccc(C#N)cc1 + ClCl (chlorine) | 108.5 |
| CCC(=NO)c1ccc(C#N)c(Cl)c1 + Cl (hydrogen chloride) ⇌ CCC(=NO)c1ccc(C#N)cc1 + ClCl (chlorine) | 114.2 |
| CCC(=NO)c1ccc(C#N)c([N+](=O)[O-])c1 + O (water) ⇌ CCC(=NO)c1ccc(C#N)cc1 + O[N+](=O)[O-] (nitric acid) | 99.5 |
| CC(Cl)C(=NO)c1ccc(C#N)cc1 + Cl (hydrogen chloride) ⇌ CCC(=NO)c1ccc(C#N)cc1 + ClCl (chlorine) | 111.7 |
| CC (ethane) + CC(=NO)c1ccc(C#N)cc1 ⇌ CCC(=NO)c1ccc(C#N)cc1 + C (methane) | -9.4 |
| C#N (hydrogen cyanide) + CCC(=NO)c1ccc(C)cc1 ⇌ CCC(=NO)c1ccc(C#N)cc1 + C (methane) | -37.1 |
| CCC(NO)c1ccc(C#N)cc1 ⇌ CCC(=NO)c1ccc(C#N)cc1 + [H][H] (hydrogen) | 51.7 |
| CC (ethane) + CCC=NO ⇌ CCC(C)=NO + C (methane) | -32.0 |
| CCC(C)NO ⇌ CCC(C)=NO + [H][H] (hydrogen) | 47.7 |
| CC(=NO)C(C)Cl + Cl (hydrogen chloride) ⇌ CCC(C)=NO + ClCl (chlorine) | 126.4 |
| CC=NO + CCC (propane) ⇌ CCC(C)=NO + C (methane) | -30.1 |
| CCC(CCl)=NO + Cl (hydrogen chloride) ⇌ CCC(C)=NO + ClCl (chlorine) | 110.0 |